Bond dissociation enthalpies (calculated, isolated molecules, 298.15 K, machine-learned potential, ±0.6 kcal/mol)

CC(=O)c1cc2cccc(C(=O)O)c2[nH]1

bond	radicals formed	bond dissociation enthalpy (kcal/mol)
C-C	[CH3] (methyl radical) + O=[C]c1cc2cccc(C(=O)O)c2[nH]1	87.5
C-H	[CH2]C(=O)c1cc2cccc(C(=O)O)c2[nH]1 + [H] (hydrogen atom)	97.4
N-H	CC(=O)C1=Cc2cccc(C(=O)O)c2[N]1 + [H] (hydrogen atom)	102.4
C-C	C[C]=O (acetyl radical) + O=C(O)c1cccc2c[c][nH]c12	107.5
C-O	CC(=O)c1cc2cccc([C]=O)c2[nH]1 + [OH] (hydroxyl radical)	110.2
C-C	CC(=O)c1cc2ccc[c]c2[nH]1 + O=[C]O	111.3
O-H	CC(=O)c1cc2cccc(C([O])=O)c2[nH]1 + [H] (hydrogen atom)	111.3
C-H	CC(=O)c1cc2[c]ccc(C(=O)O)c2[nH]1 + [H] (hydrogen atom)	113.2
C-H	CC(=O)c1cc2c[c]cc(C(=O)O)c2[nH]1 + [H] (hydrogen atom)	113.6
C-H	CC(=O)c1cc2cc[c]c(C(=O)O)c2[nH]1 + [H] (hydrogen atom)	114.2
C-H	CC(=O)c1[c]c2cccc(C(=O)O)c2[nH]1 + [H] (hydrogen atom)	119.9

NC(=S)Nc1ccc(F)cc1

bond	radicals formed	bond dissociation enthalpy (kcal/mol)
C-N	N[C]=S + [NH]c1ccc(F)cc1	77.6
N-H	NC(=S)[N]c1ccc(F)cc1 + [H] (hydrogen atom)	89.8
C-N	[NH2] (amino radical) + Fc1ccc(N[C]=S)cc1	92.2
C-N	[NH]C(N)=S + Fc1cc[c]cc1	94.4
N-H	[NH]C(=S)Nc1ccc(F)cc1 + [H] (hydrogen atom)	97.0
C-H	NC(=S)Nc1[c]cc(F)cc1 + [H] (hydrogen atom)	110.9
C-H	NC(=S)Nc1c[c]c(F)cc1 + [H] (hydrogen atom)	115.3
C-F	NC(=S)Nc1cc[c]cc1 + [F] (fluorine atom)	126.3